# Electron affinities of radicals (calculated, gas phase, 298.15 K, machine-learned potential, ±0.019 eV)

radical: anion; electron affinity (eV)
- CC([NH])C[N+](=O)[O-]: CC([NH-])C[N+](=O)[O-]; 1.621
- CC([O])CBr: CC([O-])CBr; 2.508
- CC([O])CC(F)(F)F: CC([O-])CC(F)(F)F; 2.369
- CC(O)C[S]: CC(O)C[S-]; 2.424
- CC([S])CBr: CC([S-])CBr; 2.624
- CC([S])CC(=O)O: CC([S-])CC(=O)O; 2.995
- CC(S)[CH]C(=O)O: CC(S)[CH-]C(=O)O; 2.064
- CC(S)CC([O])=O: CC(S)CC(=O)[O-]; 3.752
- CC([S])CC(F)(F)F: CC([S-])CC(F)(F)F; 2.494
- CC([S])CC(N)=O: CC([S-])CC(N)=O; 2.740
- CC(S)[CH]C(N)=O: CC(S)[CH-]C(N)=O; 1.829